**Calculated bond dissociation enthalpies (gas phase, 298.15 K, ±2 kJ/mol)**

**NN1CC(O)CC1=O**

bond: radicals formed | bond dissociation enthalpy (kJ/mol)
- N-N: amino radical, [NH2] + O=C1CC(O)C[N]1 | 318
- N-H: [NH]N1CC(O)CC1=O + hydrogen atom, [H] | 346
- C-H: NN1[CH]C(O)CC1=O + hydrogen atom, [H] | 391
- C-O: NN1C[CH]CC1=O + hydroxyl radical, [OH] | 393
- C-H: NN1C[C](O)CC1=O + hydrogen atom, [H] | 399
- C-H: NN1CC(O)[CH]C1=O + hydrogen atom, [H] | 403
- O-H: NN1CC([O])CC1=O + hydrogen atom, [H] | 445

**NN1CC(S)CC1=O**

- C-S: NN1C[CH]CC1=O + sulfanyl radical, [SH] | 303
- N-N: amino radical, [NH2] + O=C1CC(S)C[N]1 | 319
- N-H: [NH]N1CC(S)CC1=O + hydrogen atom, [H] | 346
- S-H: NN1CC([S])CC1=O + hydrogen atom, [H] | 367
- C-H: NN1[CH]C(S)CC1=O + hydrogen atom, [H] | 385
- C-H: NN1C[C](S)CC1=O + hydrogen atom, [H] | 388
- C-H: NN1CC(S)[CH]C1=O + hydrogen atom, [H] | 394

**NN1CC([N+](=O)[O-])CC1=O**

- C-N: NN1C[CH]CC1=O + O=[N+][O-] | 244
- N-N: amino radical, [NH2] + O=C1CC([N+](=O)[O-])C[N]1 | 319
- N-H: [NH]N1CC([N+](=O)[O-])CC1=O + hydrogen atom, [H] | 351
- C-H: NN1[CH]C([N+](=O)[O-])CC1=O + hydrogen atom, [H] | 382
- C-H: NN1C[C]([N+](=O)[O-])CC1=O + hydrogen atom, [H] | 394
- C-H: NN1CC([N+](=O)[O-])[CH]C1=O + hydrogen atom, [H] | 407

**NN1CC(c2ccccc2)CC1=O**

- N-N: amino radical, [NH2] + O=C1CC(c2ccccc2)C[N]1 | 317
- N-H: [NH]N1CC(c2ccccc2)CC1=O + hydrogen atom, [H] | 345
- C-H: NN1C[C](c2ccccc2)CC1=O + hydrogen atom, [H] | 356
- C-H: NN1[CH]C(c2ccccc2)CC1=O + hydrogen atom, [H] | 391
- C-H: NN1CC(c2ccccc2)[CH]C1=O + hydrogen atom, [H] | 398
- C-C: NN1C[CH]CC1=O + phenyl radical, [c]1ccccc1 | 422
- C-H: NN1CC(c2[c]cccc2)CC1=O + hydrogen atom, [H] | 469
- C-H: NN1CC(c2c[c]ccc2)CC1=O + hydrogen atom, [H] | 471
- C-H: NN1CC(c2cc[c]cc2)CC1=O + hydrogen atom, [H] | 473